**Bond dissociation enthalpies (calculated, isolated molecules, 298.15 K, some bonds left out, machine-learned potential, ±0.5 kcal/mol)**

CC(=O)C=C(O)[N+](=O)[O-]:

{"bond": "C-C", "radicals_formed": "acetyl radical (C[C]=O) + [CH]=C(O)[N+](=O)[O-]", "bond_dissociation_enthalpy_kcal_per_mol": 94.9}
{"bond": "C-O", "radicals_formed": "CC(=O)C=[C][N+](=O)[O-] + hydroxyl radical ([OH])", "bond_dissociation_enthalpy_kcal_per_mol": 113.9}
{"bond": "C-H", "radicals_formed": "[CH2]C(=O)C=C(O)[N+](=O)[O-] + hydrogen atom ([H])", "bond_dissociation_enthalpy_kcal_per_mol": 86.3}
{"bond": "C-H", "radicals_formed": "CC(=O)[C]=C(O)[N+](=O)[O-] + hydrogen atom ([H])", "bond_dissociation_enthalpy_kcal_per_mol": 108.5}
{"bond": "O-H", "radicals_formed": "CC(=O)C=C([O])[N+](=O)[O-] + hydrogen atom ([H])", "bond_dissociation_enthalpy_kcal_per_mol": 82.4}

COC(=O)C(O)CO:

{"bond": "C-O", "radicals_formed": "methyl radical ([CH3]) + [O]C(=O)C(O)CO", "bond_dissociation_enthalpy_kcal_per_mol": 91.3}
{"bond": "C-O", "radicals_formed": "methoxy radical (C[O]) + O=[C]C(O)CO", "bond_dissociation_enthalpy_kcal_per_mol": 102.7}
{"bond": "C-C", "radicals_formed": "CO[C]=O + O[CH]CO", "bond_dissociation_enthalpy_kcal_per_mol": 90.5}
{"bond": "C-O", "radicals_formed": "COC(=O)[CH]CO + hydroxyl radical ([OH])", "bond_dissociation_enthalpy_kcal_per_mol": 91.9}
{"bond": "C-C", "radicals_formed": "COC(=O)[CH]O + [CH2]O", "bond_dissociation_enthalpy_kcal_per_mol": 74.8}
{"bond": "C-O", "radicals_formed": "[CH2]C(O)C(=O)OC + hydroxyl radical ([OH])", "bond_dissociation_enthalpy_kcal_per_mol": 97.2}
{"bond": "C-H", "radicals_formed": "[CH2]OC(=O)C(O)CO + hydrogen atom ([H])", "bond_dissociation_enthalpy_kcal_per_mol": 100.3}
{"bond": "C-H", "radicals_formed": "COC(=O)[C](O)CO + hydrogen atom ([H])", "bond_dissociation_enthalpy_kcal_per_mol": 86.3}
{"bond": "O-H", "radicals_formed": "COC(=O)C([O])CO + hydrogen atom ([H])", "bond_dissociation_enthalpy_kcal_per_mol": 110.7}
{"bond": "C-H", "radicals_formed": "COC(=O)C(O)[CH]O + hydrogen atom ([H])", "bond_dissociation_enthalpy_kcal_per_mol": 95.8}
{"bond": "O-H", "radicals_formed": "COC(=O)C(O)C[O] + hydrogen atom ([H])", "bond_dissociation_enthalpy_kcal_per_mol": 108.0}

CC(Cl)CBr:

{"bond": "C-C", "radicals_formed": "methyl radical ([CH3]) + Cl[CH]CBr", "bond_dissociation_enthalpy_kcal_per_mol": 87.3}
{"bond": "C-Cl", "radicals_formed": "C[CH]CBr + chlorine atom ([Cl])", "bond_dissociation_enthalpy_kcal_per_mol": 81.2}
{"bond": "C-C", "radicals_formed": "C[CH]Cl + [CH2]Br", "bond_dissociation_enthalpy_kcal_per_mol": 87.8}
{"bond": "C-Br", "radicals_formed": "[CH2]C(C)Cl + bromine atom ([Br])", "bond_dissociation_enthalpy_kcal_per_mol": 70.4}
{"bond": "C-H", "radicals_formed": "[CH2]C(Cl)CBr + hydrogen atom ([H])", "bond_dissociation_enthalpy_kcal_per_mol": 103.4}
{"bond": "C-H", "radicals_formed": "C[C](Cl)CBr + hydrogen atom ([H])", "bond_dissociation_enthalpy_kcal_per_mol": 93.5}
{"bond": "C-H", "radicals_formed": "CC(Cl)[CH]Br + hydrogen atom ([H])", "bond_dissociation_enthalpy_kcal_per_mol": 99.1}

CSCC(=O)C(=O)O:

{"bond": "C-S", "radicals_formed": "methyl radical ([CH3]) + O=C(O)C(=O)C[S]", "bond_dissociation_enthalpy_kcal_per_mol": 75.8}
{"bond": "C-S", "radicals_formed": "C[S] + [CH2]C(=O)C(=O)O", "bond_dissociation_enthalpy_kcal_per_mol": 65.6}
{"bond": "C-C", "radicals_formed": "[CH2]SC + O=[C]C(=O)O", "bond_dissociation_enthalpy_kcal_per_mol": 80.1}
{"bond": "C-C", "radicals_formed": "CSC[C]=O + O=[C]O", "bond_dissociation_enthalpy_kcal_per_mol": 81.3}
{"bond": "C-O", "radicals_formed": "CSCC(=O)[C]=O + hydroxyl radical ([OH])", "bond_dissociation_enthalpy_kcal_per_mol": 107.1}
{"bond": "C-H", "radicals_formed": "[CH2]SCC(=O)C(=O)O + hydrogen atom ([H])", "bond_dissociation_enthalpy_kcal_per_mol": 95.0}
{"bond": "C-H", "radicals_formed": "CS[CH]C(=O)C(=O)O + hydrogen atom ([H])", "bond_dissociation_enthalpy_kcal_per_mol": 80.0}

CNC(=O)NCBr:

{"bond": "C-N", "radicals_formed": "methyl radical ([CH3]) + [NH]C(=O)NCBr", "bond_dissociation_enthalpy_kcal_per_mol": 91.2}
{"bond": "C-N", "radicals_formed": "C[NH] + O=[C]NCBr", "bond_dissociation_enthalpy_kcal_per_mol": 96.5}
{"bond": "C-N", "radicals_formed": "CN[C]=O + [NH]CBr", "bond_dissociation_enthalpy_kcal_per_mol": 94.9}
{"bond": "C-N", "radicals_formed": "CNC([NH])=O + [CH2]Br", "bond_dissociation_enthalpy_kcal_per_mol": 91.5}
{"bond": "C-Br", "radicals_formed": "[CH2]NC(=O)NC + bromine atom ([Br])", "bond_dissociation_enthalpy_kcal_per_mol": 65.8}
{"bond": "C-H", "radicals_formed": "[CH2]NC(=O)NCBr + hydrogen atom ([H])", "bond_dissociation_enthalpy_kcal_per_mol": 94.7}
{"bond": "N-H", "radicals_formed": "C[N]C(=O)NCBr + hydrogen atom ([H])", "bond_dissociation_enthalpy_kcal_per_mol": 102.8}
{"bond": "N-H", "radicals_formed": "CNC(=O)[N]CBr + hydrogen atom ([H])", "bond_dissociation_enthalpy_kcal_per_mol": 103.6}
{"bond": "C-H", "radicals_formed": "CNC(=O)N[CH]Br + hydrogen atom ([H])", "bond_dissociation_enthalpy_kcal_per_mol": 96.7}

NC1CC(=O)N(C=O)C1:

{"bond": "C-N", "radicals_formed": "amino radical ([NH2]) + O=CN1C[CH]CC1=O", "bond_dissociation_enthalpy_kcal_per_mol": 85.3}
{"bond": "C-N", "radicals_formed": "NC1C[N]C(=O)C1 + formyl radical ([CH]=O)", "bond_dissociation_enthalpy_kcal_per_mol": 101.4}
{"bond": "N-H", "radicals_formed": "[NH]C1CC(=O)N(C=O)C1 + hydrogen atom ([H])", "bond_dissociation_enthalpy_kcal_per_mol": 101.8}
{"bond": "C-H", "radicals_formed": "N[C]1CC(=O)N(C=O)C1 + hydrogen atom ([H])", "bond_dissociation_enthalpy_kcal_per_mol": 91.5}
{"bond": "C-H", "radicals_formed": "NC1[CH]C(=O)N(C=O)C1 + hydrogen atom ([H])", "bond_dissociation_enthalpy_kcal_per_mol": 95.9}
{"bond": "C-H", "radicals_formed": "NC1CC(=O)N([C]=O)C1 + hydrogen atom ([H])", "bond_dissociation_enthalpy_kcal_per_mol": 97.3}
{"bond": "C-H", "radicals_formed": "NC1[CH]N(C=O)C(=O)C1 + hydrogen atom ([H])", "bond_dissociation_enthalpy_kcal_per_mol": 95.5}